# Calculated electron affinities of radicals (gas phase, 298.15 K, from a machine-learned potential, ±0.5 kcal/mol)

radical: anion, electron affinity (kcal/mol)
- CCCCc1cccc(C[NH])c1: CCCCc1cccc(C[NH-])c1, 23.2
- C=C(C)C([NH])COC(C)=O: C=C(C)C([NH-])COC(C)=O, 30.3
- [CH2]C(=O)OCC(N)C(=C)C: C=C(C)C(N)COC([CH2-])=O, 45.8